Bond dissociation enthalpy by substituent (calculated, gas phase, 298.15 K, ±0.02 eV):

substituent: molecule; product; bond dissociation enthalpy (eV)
- methylsulfonyl: CC(CCC(C)(C)C)S(C)(=O)=O; C[CH]S(C)(=O)=O + [CH2]CC(C)(C)C; 3.855
- vinyl: C=CC(C)CCC(C)(C)C; C=C[CH]C + [CH2]CC(C)(C)C; 3.163
- dimethylamino: CC(CCC(C)(C)C)N(C)C; C[CH]N(C)C + [CH2]CC(C)(C)C; 3.449
- H: CCCCC(C)(C)C; [CH2]C + [CH2]CC(C)(C)C; 3.807
- benzyl: CC(CCC(C)(C)C)Cc1ccccc1; C[CH]Cc1ccccc1 + [CH2]CC(C)(C)C; 3.784
- methyl: CC(C)CCC(C)(C)C; C[CH]C + [CH2]CC(C)(C)C; 3.748
- acetyl: CC(=O)C(C)CCC(C)(C)C; C[CH]C(C)=O + [CH2]CC(C)(C)C; 3.432
- methoxycarbonyl: COC(=O)C(C)CCC(C)(C)C; C[CH]C(=O)OC + [CH2]CC(C)(C)C; 3.542

- hydroxy: NC(=O)C(N)C(=O)OCO; NC(=O)C(N)C(=O)O[CH]O + [H]; 4.291
- dimethylamino: CN(C)COC(=O)C(N)C(N)=O; CN(C)[CH]OC(=O)C(N)C(N)=O + [H]; 4.233
- methyl: CCOC(=O)C(N)C(N)=O; C[CH]OC(=O)C(N)C(N)=O + [H]; 4.264
- aminomethyl: NCCOC(=O)C(N)C(N)=O; NC[CH]OC(=O)C(N)C(N)=O + [H]; 4.386
- phenyl: NC(=O)C(N)C(=O)OCc1ccccc1; NC(=O)C(N)C(=O)O[CH]c1ccccc1 + [H]; 3.792
- bromo: NC(=O)C(N)C(=O)OCBr; NC(=O)C(N)C(=O)O[CH]Br + [H]; 4.345
- amino: NCOC(=O)C(N)C(N)=O; N[CH]OC(=O)C(N)C(N)=O + [H]; 4.253
- isopropyl: CC(C)COC(=O)C(N)C(N)=O; CC(C)[CH]OC(=O)C(N)C(N)=O + [H]; 4.305

- vinyl: C=CCOC(=O)CP(=O)(O)O; C=CCOC(=O)[CH]P(=O)(O)O + [H]; 4.249
- amino: NCOC(=O)CP(=O)(O)O; NCOC(=O)[CH]P(=O)(O)O + [H]; 4.229
- chloro: O=C(CP(=O)(O)O)OCCl; O=C([CH]P(=O)(O)O)OCCl + [H]; 4.229
- acetoxy: CC(=O)OCOC(=O)CP(=O)(O)O; CC(=O)OCOC(=O)[CH]P(=O)(O)O + [H]; 4.303
- cyclopropyl: O=C(CP(=O)(O)O)OCC1CC1; O=C([CH]P(=O)(O)O)OCC1CC1 + [H]; 4.239
- H: COC(=O)CP(=O)(O)O; COC(=O)[CH]P(=O)(O)O + [H]; 4.242
- mercapto: O=C(CP(=O)(O)O)OCS; O=C([CH]P(=O)(O)O)OCS + [H]; 4.234
- tert-butyl: CC(C)(C)COC(=O)CP(=O)(O)O; CC(C)(C)COC(=O)[CH]P(=O)(O)O + [H]; 4.241